Bond lengths and angles, calculated (gas phase, atoms numbered as in the SMILES, hydrogens last):

CO[C@H]1C[C@H]2[C@H](CN[C@]2(C)C(N)=O)O1:

bond	length (Å)
C1-O2	1.416
O2-C3	1.399
C3-C4	1.513
C4-C5	1.535
C5-C6	1.548
C6-C7	1.525
C7-N8	1.470
N8-C9	1.471
C9-C10	1.523
C9-C11	1.541
C11-N12	1.351
C11=O13	1.217
C6-O14	1.433
O14-C3	1.407
C9-C5	1.546

angle	value (degrees)
C1-O2-C3	112.5
O2-C3-C4	108.2
O2-C3-O14	112.4
C4-C3-O14	104.3
C3-C4-C5	102.9
C4-C5-C6	103.3
C4-C5-C9	115.8
C6-C5-C9	103.9
C5-C6-C7	105.3
C5-C6-O14	106.3
C7-C6-O14	109.3
C6-C7-N8	106.7
C7-N8-C9	104.3
N8-C9-C10	111.2

CO[C@H]1C[C@H]2[C@@H](CN[C@@]2(C)C(N)=O)O1:

bond	length (Å)
C1-O2	1.416
O2-C3	1.393
C3-C4	1.539
C4-C5	1.515
C5-C6	1.505
C6-C7	1.511
C7-N8	1.493
N8-C9	1.500
C9-C10	1.520
C9-C11	1.535
C11-N12	1.348
C11=O13	1.220
C6-O14	1.412
O14-C3	1.442
C9-C5	1.523

angle	value (degrees)
C1-O2-C3	112.5
O2-C3-C4	108.1
O2-C3-O14	110.2
C4-C3-O14	107.4
C3-C4-C5	98.7
C4-C5-C6	100.0
C4-C5-C9	132.1
C6-C5-C9	101.3
C5-C6-C7	101.6
C5-C6-O14	105.3
C7-C6-O14	122.0
C6-C7-N8	99.9
C7-N8-C9	110.5
N8-C9-C10	111.3

CO[C@H]1C[C@@H]2[C@H](CN[C@]2(C)C(N)=O)O1:

bond	length (Å)
C1-O2	1.417
O2-C3	1.391
C3-C4	1.549
C4-C5	1.517
C5-C6	1.507
C6-C7	1.508
C7-N8	1.491
N8-C9	1.499
C9-C10	1.520
C9-C11	1.535
C11-N12	1.348
C11=O13	1.220
C6-O14	1.411
O14-C3	1.440
C9-C5	1.525

angle	value (degrees)
C1-O2-C3	112.6
O2-C3-C4	108.1
O2-C3-O14	111.5
C4-C3-O14	107.8
C3-C4-C5	101.0
C4-C5-C6	100.4
C4-C5-C9	131.1
C6-C5-C9	101.8
C5-C6-C7	101.9
C5-C6-O14	103.5
C7-C6-O14	121.2
C6-C7-N8	100.1
C7-N8-C9	110.7
N8-C9-C10	111.3

c1cnnc(CN[C@H]2C[C@@H]3CSCN[C@@H]3S2)c1:

bond	length (Å)
C1:C2	1.395
C2:N3	1.327
N3:N4	1.335
N4:C5	1.331
C5-C6	1.502
C6-N7	1.459
N7-C8	1.439
C8-C9	1.528
C9-C10	1.522
C10-C11	1.525
C11-S12	1.807
S12-C13	1.823
C13-N14	1.440
N14-C15	1.447
C15-S16	1.835
C5:C17	1.399
C17:C1	1.374
S16-C8	1.855
C15-C10	1.538

angle	value (degrees)
C2-C1-C17	117.1
C1-C2-N3	123.6
C2-N3-N4	119.3
N3-N4-C5	120.0
N4-C5-C6	115.8
N4-C5-C17	122.9
C6-C5-C17	121.3
C5-C6-N7	110.7
C6-N7-C8	113.1
N7-C8-C9	111.1
N7-C8-S16	114.8
C9-C8-S16	105.4
C8-C9-C10	109.0
C9-C10-C11	111.2

CC[C@H](N)c1ccc(C(F)(F)F)cc1:

bond	length (Å)
C1-C2	1.521
C2-C3	1.529
C3-N4	1.463
C3-C5	1.510
C5:C6	1.392
C6:C7	1.391
C7:C8	1.388
C8-C9	1.498
C9-F10	1.338
C9-F11	1.337
C9-F12	1.342
C8:C13	1.393
C13:C14	1.387
C14:C5	1.396

angle	value (degrees)
C1-C2-C3	113.5
C2-C3-N4	108.3
C2-C3-C5	111.3
N4-C3-C5	109.4
C3-C5-C6	120.8
C3-C5-C14	120.2
C6-C5-C14	118.9
C5-C6-C7	120.9
C6-C7-C8	119.5
C7-C8-C9	120.1
C7-C8-C13	120.3
C9-C8-C13	119.5
C8-C9-F10	111.9
C8-C9-F11	112.1